Acidities (computed, gas phase, 298.15 K, from a machine-learned potential, ±2 kJ/mol):

**O=C(CCO)C[N+](=O)[O-]**

ion formed: atom | deprotonation enthalpy (kJ/mol)
O=C([CH-][N+](=O)[O-])CCO: C | 1358.6
O=C([CH-]CO)C[N+](=O)[O-]: C | 1432.1
O=C(CC[O-])C[N+](=O)[O-]: O | 1474.6

**C=CNC(C=C)Oc1ccccc1**

C=C[N-]C(C=C)Oc1ccccc1: N | 1498.2

**CC(=O)Nc1ncccc1S(C)(=O)=O**

CC(=O)[N-]c1ncccc1S(C)(=O)=O: N | 1416.9
[CH2-]S(=O)(=O)c1cccnc1NC(C)=O: C | 1470.4
[CH2-]C(=O)Nc1ncccc1S(C)(=O)=O: C | 1504.6